Computed enthalpies of homolysis (isolated molecules, 298.15 K, some bonds left out, ±0.6 kcal/mol):

**COC(=O)CNc1cccc(C#N)c1**

bond: radicals formed; enthalpy of homolysis (kcal/mol)
C-C: COC(=O)CNc1c[c]ccc1 + [C]#N; 134.3
C-H: COC(=O)CNc1cc[c]c(C#N)c1 + hydrogen atom ([H]); 115.6
C-H: COC(=O)CNc1[c]c(C#N)ccc1 + hydrogen atom ([H]); 114.7
C-H: COC(=O)CNc1[c]ccc(C#N)c1 + hydrogen atom ([H]); 113.5
C-H: COC(=O)CNc1c[c]cc(C#N)c1 + hydrogen atom ([H]); 113.2
C-N: COC(=O)C[NH] + N#Cc1c[c]ccc1; 102.4
C-O: methoxy radical (C[O]) + N#Cc1cccc(NC[C]=O)c1; 101.8
C-H: [CH2]OC(=O)CNc1cccc(C#N)c1 + hydrogen atom ([H]); 100.1
N-H: COC(=O)C[N]c1cccc(C#N)c1 + hydrogen atom ([H]); 93.0
C-C: CO[C]=O + [CH2]Nc1cccc(C#N)c1; 85.4
C-H: COC(=O)[CH]Nc1cccc(C#N)c1 + hydrogen atom ([H]); 80.6
C-N: [CH2]C(=O)OC + N#Cc1cccc([NH])c1; 71.8

**CCCNS(=O)(=O)CN(C)C**

C-H: [CH2]CCNS(=O)(=O)CN(C)C + hydrogen atom ([H]); 101.1
N-H: CCC[N]S(=O)(=O)CN(C)C + hydrogen atom ([H]); 100.0
C-H: C[CH]CNS(=O)(=O)CN(C)C + hydrogen atom ([H]); 99.1
C-H: CC[CH]NS(=O)(=O)CN(C)C + hydrogen atom ([H]); 94.1
C-H: [CH2]N(C)CS(=O)(=O)NCCC + hydrogen atom ([H]); 93.4
C-H: CCCNS(=O)(=O)[CH]N(C)C + hydrogen atom ([H]); 90.9
C-C: methyl radical ([CH3]) + [CH2]CNS(=O)(=O)CN(C)C; 90.2
C-N: [CH2]CC + CN(C)CS([NH])(=O)=O; 89.8
C-C: ethyl radical ([CH2]C) + [CH2]NS(=O)(=O)CN(C)C; 84.3
C-N: [CH2]S(=O)(=O)NCCC + C[N]C; 81.5
C-N: CCCNS(=O)(=O)C[N]C + methyl radical ([CH3]); 78.7
N-S: CCC[NH] + CN(C)C[S](=O)=O; 66.1
C-S: CCCN[S](=O)=O + [CH2]N(C)C; 65.6

**FCN=CCS**

C-F: fluorine atom ([F]) + [CH2]N=CCS; 104.3
C-H: FCN=[C]CS + hydrogen atom ([H]); 101.3
S-H: FCN=CC[S] + hydrogen atom ([H]); 87.7
C-C: [CH]=NCF + [CH2]S; 86.8
C-H: F[CH]N=CCS + hydrogen atom ([H]); 85.2
C-H: FCN=C[CH]S + hydrogen atom ([H]); 83.9
C-N: [CH2]F + [N]=CCS; 81.7
C-S: [CH2]C=NCF + sulfanyl radical ([SH]); 63.7

**NC(=O)N1CCC(F)CC1=O**

N-H: [NH]C(=O)N1CCC(F)CC1=O + hydrogen atom ([H]); 113.8
C-F: NC(=O)N1CC[CH]CC1=O + fluorine atom ([F]); 112.3
C-N: amino radical ([NH2]) + O=[C]N1CCC(F)CC1=O; 103.6
C-H: NC(=O)N1C[CH]C(F)CC1=O + hydrogen atom ([H]); 100.3
C-N: N[C]=O + O=C1CC(F)CC[N]1; 100.1
C-H: NC(=O)N1CC[C](F)CC1=O + hydrogen atom ([H]); 98.7
C-H: NC(=O)N1CCC(F)[CH]C1=O + hydrogen atom ([H]); 94.9
C-H: NC(=O)N1[CH]CC(F)CC1=O + hydrogen atom ([H]); 94.6

**C[Si](C)(C)CC(=NO)c1ccc(N)cc1**

C-H: C[Si](C)(C)CC(=NO)c1c[c]c(N)cc1 + hydrogen atom ([H]); 113.1
C-C: C[Si](C)(C)C[C]=NO + Nc1cc[c]cc1; 111.7
C-H: C[Si](C)(C)CC(=NO)c1[c]cc(N)cc1 + hydrogen atom ([H]); 111.2
C-N: C[Si](C)(C)CC(=NO)c1cc[c]cc1 + amino radical ([NH2]); 104.7
C-H: [CH2][Si](C)(C)CC(=NO)c1ccc(N)cc1 + hydrogen atom ([H]); 101.3
C-C: [CH2][Si](C)(C)C + Nc1ccc([C]=NO)cc1; 95.0
C-Si: methyl radical ([CH3]) + C[Si](C)CC(=NO)c1ccc(N)cc1; 92.6
C-H: C[Si](C)(C)[CH]C(=NO)c1ccc(N)cc1 + hydrogen atom ([H]); 90.7
N-H: C[Si](C)(C)CC(=NO)c1ccc([NH])cc1 + hydrogen atom ([H]); 89.7
O-H: C[Si](C)(C)CC(=N[O])c1ccc(N)cc1 + hydrogen atom ([H]); 84.3
C-Si: C[Si](C)C + [CH2]C(=NO)c1ccc(N)cc1; 81.9
N-O: C[Si](C)(C)CC(=[N])c1ccc(N)cc1 + hydroxyl radical ([OH]); 63.3

**COC(=O)C1CCN(c2ccccc2)C(=O)C1**

C-H: COC(=O)C1CCN(c2cc[c]cc2)C(=O)C1 + hydrogen atom ([H]); 113.2
C-H: COC(=O)C1CCN(c2c[c]ccc2)C(=O)C1 + hydrogen atom ([H]); 112.6
C-H: COC(=O)C1CCN(c2[c]cccc2)C(=O)C1 + hydrogen atom ([H]); 111.9
C-N: COC(=O)C1CC[N]C(=O)C1 + phenyl radical ([c]1ccccc1); 104.6
C-O: methoxy radical (C[O]) + O=[C]C1CCN(c2ccccc2)C(=O)C1; 100.9
C-H: [CH2]OC(=O)C1CCN(c2ccccc2)C(=O)C1 + hydrogen atom ([H]); 100.4
C-H: COC(=O)C1[CH]CN(c2ccccc2)C(=O)C1 + hydrogen atom ([H]); 99.5
C-H: COC(=O)C1[CH]C(=O)N(c2ccccc2)CC1 + hydrogen atom ([H]); 93.3
C-C: CO[C]=O + O=C1C[CH]CCN1c1ccccc1; 90.9
C-H: COC(=O)C1C[CH]N(c2ccccc2)C(=O)C1 + hydrogen atom ([H]); 90.9
C-H: COC(=O)[C]1CCN(c2ccccc2)C(=O)C1 + hydrogen atom ([H]); 89.8
C-O: methyl radical ([CH3]) + [O]C(=O)C1CCN(c2ccccc2)C(=O)C1; 88.4

**O=CC1CCC(c2ccccc2)C1**

C-H: O=CC1CCC(c2cc[c]cc2)C1 + hydrogen atom ([H]); 112.8
C-H: O=CC1CCC(c2c[c]ccc2)C1 + hydrogen atom ([H]); 112.4
C-H: O=CC1CCC(c2[c]cccc2)C1 + hydrogen atom ([H]); 112.4
C-C: O=CC1C[CH]CC1 + phenyl radical ([c]1ccccc1); 100.3
C-H: O=CC1C[CH]C(c2ccccc2)C1 + hydrogen atom ([H]); 98.1
C-H: O=CC1[CH]CC(c2ccccc2)C1 + hydrogen atom ([H]); 97.8
C-H: O=CC1[CH]C(c2ccccc2)CC1 + hydrogen atom ([H]); 96.7
C-H: O=[C]C1CCC(c2ccccc2)C1 + hydrogen atom ([H]); 89.5
C-H: O=C[C]1CCC(c2ccccc2)C1 + hydrogen atom ([H]); 87.1
C-H: O=CC1CC[C](c2ccccc2)C1 + hydrogen atom ([H]); 84.3
C-C: formyl radical ([CH]=O) + [CH]1CCC(c2ccccc2)C1; 81.2